Reaction energies, calculated (gas phase, 298.15 K, machine-learned potential, ±3 kJ/mol)

| reaction | type | reaction enthalpy (kJ/mol) |
| --- | --- | --- |
| C#CC1CCCC(SC)O1 + chlorine, ClCl → C#CC1(Cl)CCCC(SC)O1 + hydrogen chloride, Cl | chlorination of a saturated carbon | -129 |
| C#CC1CCCC(SC)O1 + hydrogen peroxide, OO → C#CC1CCCC(S(C)=O)O1 + water, O | oxidation of the sulfur atom with hydrogen peroxide | -214 |
| C#CC1CCCC(SC)O1 + chlorine, ClCl → C#CC1CCCC(Cl)(SC)O1 + hydrogen chloride, Cl | chlorination of a saturated carbon | -118 |
| C#CC1CCCC(SC)O1 + hydrogen, [H][H] → C=CC1CCCC(SC)O1 | hydrogenation of the C#C bond to C=C | -182 |
| C#CC1CCCC(SC)O1 + methane, C → acetylene, C#C + CSC1CCCC(C)O1 | exchange of groups with methane | 9 |
| C=CC1CCCC(C(=O)O)O1 + methylamine, CN → C=CC1CCCC(C(=O)NC)O1 + water, O | condensation of the acid with methylamine | -41 |
| C=CC1CCCC(C(=O)O)O1 + chlorine, ClCl → C=CC1CC(Cl)CC(C(=O)O)O1 + hydrogen chloride, Cl | chlorination of a saturated carbon | -126 |
| C=CC1CCCC(C(=O)O)O1 + hydrogen chloride, Cl → O=C(O)C1CCCC(CCCl)O1 | addition of hydrogen chloride to the C=C bond | -63 |
| C=CC1CCCC(C(=O)O)O1 → C=CC1CCCCO1 + carbon dioxide, O=C=O | loss of carbon dioxide | -23 |
| C=CC1CCCC(C(=O)O)O1 + hydrogen bromide, Br → CC(Br)C1CCCC(C(=O)O)O1 | addition of hydrogen bromide to the C=C bond | -81 |
| C=CC1CCCC(C(=O)O)O1 + hydrogen, [H][H] → CCC1CCCC(C(=O)O)O1 | hydrogenation of the C=C bond | -134 |
| C=CC1CCCC(C(=O)O)O1 + methane, C → C=CC1CCCC(C)O1 + formic acid, O=CO | exchange of groups with methane | 26 |
| C=CC1CCCC(C(=O)O)O1 + bromine, BrBr → O=C(O)C1CCCC(C(Br)CBr)O1 | addition of bromine to the C=C bond | -117 |